# Calculated deprotonation enthalpies (gas phase, 298.15 K, from a machine-learned potential, ±3 kJ/mol)

## O=[N+]([O-])CSC[N+](=O)[O-]

{"ion_formed": "O=[N+]([O-])[CH-]SC[N+](=O)[O-]", "atom": "C", "deprotonation_enthalpy_kj_per_mol": 1397}

## COC(C(=O)NC(C)=O)c1nonc1C=Nc1cnon1

{"ion_formed": "CO[C-](C(=O)NC(C)=O)c1nonc1C=Nc1cnon1", "atom": "C", "deprotonation_enthalpy_kj_per_mol": 1397}
{"ion_formed": "COC(C(=O)[N-]C(C)=O)c1nonc1C=Nc1cnon1", "atom": "N", "deprotonation_enthalpy_kj_per_mol": 1399}
{"ion_formed": "[CH2-]C(=O)NC(=O)C(OC)c1nonc1C=Nc1cnon1", "atom": "C", "deprotonation_enthalpy_kj_per_mol": 1458}